# Computed electron affinities of radicals (gas phase, 298.15 K, machine-learned potential, ±0.03 eV)

| radical | anion | electron affinity (eV) |
| --- | --- | --- |
| CN(C([NH])=O)c1cnc(Cc2cncc3ccccc23)nn1 | CN(C([NH-])=O)c1cnc(Cc2cncc3ccccc23)nn1 | 3.549 |